**Calculated bond lengths and angles (gas phase, atoms numbered as in the SMILES, hydrogens last)**

COc1ccc2cc(N)oc2c1:

| bond | length (Å) |
| --- | --- |
| C1-O2 | 1.412 |
| O2-C3 | 1.364 |
| C3:C4 | 1.404 |
| C4:C5 | 1.384 |
| C5:C6 | 1.398 |
| C6:C7 | 1.444 |
| C7:C8 | 1.355 |
| C8-N9 | 1.381 |
| C8:O10 | 1.366 |
| O10:C11 | 1.371 |
| C11:C12 | 1.385 |
| C12:C3 | 1.392 |
| C11:C6 | 1.391 |
| C1-H13 | 1.092 |
| C1-H14 | 1.085 |
| C1-H15 | 1.092 |
| C4-H16 | 1.080 |
| C5-H17 | 1.081 |
| C7-H18 | 1.075 |
| N9-H19 | 1.006 |
| N9-H20 | 1.008 |
| C12-H21 | 1.078 |

| angle | value (degrees) |
| --- | --- |
| C1-O2-C3 | 116.7 |
| O2-C3-C4 | 115.2 |
| O2-C3-C12 | 123.7 |
| C4-C3-C12 | 121.1 |
| C3-C4-C5 | 121.4 |
| C4-C5-C6 | 118.9 |
| C5-C6-C7 | 136.3 |
| C5-C6-C11 | 117.9 |
| C7-C6-C11 | 105.8 |
| C6-C7-C8 | 105.4 |
| C7-C8-N9 | 133.6 |
| C7-C8-O10 | 112.6 |
| N9-C8-O10 | 113.7 |
| C8-O10-C11 | 105.9 |

O=C(OC1CCCC1)[C@H]1CC[C@H]2C[C@H](OC(F)(F)F)C[C@H]21:

| bond | length (Å) |
| --- | --- |
| O1=C2 | 1.207 |
| C2-O3 | 1.344 |
| O3-C4 | 1.450 |
| C4-C5 | 1.533 |
| C5-C6 | 1.545 |
| C6-C7 | 1.531 |
| C7-C8 | 1.526 |
| C2-C9 | 1.504 |
| C9-C10 | 1.524 |
| C10-C11 | 1.527 |
| C11-C12 | 1.535 |
| C12-C13 | 1.537 |
| C13-C14 | 1.518 |
| C14-O15 | 1.455 |
| O15-C16 | 1.331 |
| C16-F17 | 1.322 |
| C16-F18 | 1.342 |
| C16-F19 | 1.341 |
| C14-C20 | 1.515 |
| C20-C21 | 1.540 |
| C8-C4 | 1.523 |
| C21-C9 | 1.548 |
| C21-C12 | 1.563 |
| C4-H22 | 1.086 |
| C5-H23 | 1.088 |
| C5-H24 | 1.088 |
| C6-H25 | 1.091 |
| C6-H26 | 1.088 |
| C7-H27 | 1.092 |
| C7-H28 | 1.088 |
| C8-H29 | 1.093 |
| C8-H30 | 1.088 |
| C9-H31 | 1.092 |
| C10-H32 | 1.092 |
| C10-H33 | 1.088 |
| C11-H34 | 1.090 |
| C11-H35 | 1.091 |
| C12-H36 | 1.088 |
| C13-H37 | 1.093 |
| C13-H38 | 1.087 |
| C14-H39 | 1.088 |
| C20-H40 | 1.088 |
| C20-H41 | 1.093 |
| C21-H42 | 1.087 |

| angle | value (degrees) |
| --- | --- |
| O1-C2-O3 | 123.9 |
| O1-C2-C9 | 125.3 |
| O3-C2-C9 | 110.8 |
| C2-O3-C4 | 115.9 |
| O3-C4-C5 | 106.6 |
| O3-C4-C8 | 109.5 |
| C5-C4-C8 | 105.2 |
| C4-C5-C6 | 106.2 |
| C5-C6-C7 | 104.8 |
| C6-C7-C8 | 102.6 |
| C7-C8-C4 | 103.1 |
| C2-C9-C10 | 114.5 |
| C2-C9-C21 | 112.2 |
| C10-C9-C21 | 104.1 |

FC(F)(F)C1CCN(Cl)CC1:

| bond | length (Å) |
| --- | --- |
| F1-C2 | 1.340 |
| C2-F3 | 1.339 |
| C2-F4 | 1.340 |
| C2-C5 | 1.508 |
| C5-C6 | 1.525 |
| C6-C7 | 1.521 |
| C7-N8 | 1.465 |
| N8-Cl9 | 1.744 |
| N8-C10 | 1.465 |
| C10-C11 | 1.521 |
| C11-C5 | 1.525 |
| C5-H12 | 1.094 |
| C6-H13 | 1.089 |
| C6-H14 | 1.090 |
| C7-H15 | 1.087 |
| C7-H16 | 1.099 |
| C10-H17 | 1.087 |
| C10-H18 | 1.099 |
| C11-H19 | 1.089 |
| C11-H20 | 1.091 |

| angle | value (degrees) |
| --- | --- |
| F1-C2-F3 | 107.0 |
| F1-C2-F4 | 107.0 |
| F1-C2-C5 | 111.6 |
| F3-C2-F4 | 107.0 |
| F3-C2-C5 | 112.3 |
| F4-C2-C5 | 111.6 |
| C2-C5-C6 | 111.3 |
| C2-C5-C11 | 111.3 |
| C6-C5-C11 | 110.2 |
| C5-C6-C7 | 110.1 |
| C6-C7-N8 | 108.6 |
| C7-N8-Cl9 | 107.8 |
| C7-N8-C10 | 110.6 |
| Cl9-N8-C10 | 107.9 |

CCC(=O)[S@](C)=O:

| bond | length (Å) |
| --- | --- |
| C1-C2 | 1.517 |
| C2-C3 | 1.497 |
| C3=O4 | 1.200 |
| C3-S5 | 1.860 |
| S5-C6 | 1.800 |
| S5=O7 | 1.483 |
| C1-H8 | 1.088 |
| C1-H9 | 1.087 |
| C1-H10 | 1.088 |
| C2-H11 | 1.093 |
| C2-H12 | 1.093 |
| C6-H13 | 1.086 |
| C6-H14 | 1.087 |
| C6-H15 | 1.088 |

| angle | value (degrees) |
| --- | --- |
| C1-C2-C3 | 112.5 |
| C2-C3-O4 | 127.1 |
| C2-C3-S5 | 113.8 |
| O4-C3-S5 | 119.1 |
| C3-S5-C6 | 93.7 |
| C3-S5-O7 | 107.8 |
| C6-S5-O7 | 108.1 |